**Isomers, calculated (isolated molecules, 298.15 K)**

C7H6O2S (±0.5 kcal/mol):

isomer: relative enthalpy (kcal/mol)
- O=C(O)c1ccccc1S: 0.0
- C=Cc1cscc1C(=O)O: 16.6
- CC(=O)c1ccc(C=O)s1: 21.8
- CC(=O)c1cscc1C=O: 24.0

C6H11ClN2OS (±0.2 kcal/mol):

- CC(=O)N[C@H]1S[C@@H](CN)[C@@H]1Cl: 0.0
- CC(=O)N[C@H]1S[C@@H](CN)[C@H]1Cl: 0.8
- CC(=O)N[C@H]1S[C@H](CN)[C@@H]1Cl: 1.2
- CC(=O)N[C@H]1S[C@H](CN)[C@H]1Cl: 1.7

C16H27N5O2S (±0.3 kcal/mol):

- CC[C@]12CCCCN[C@]1([C@H](C)NS(=O)(=O)c1ncccn1)CCN2: 0.0
- CC[C@]12CCCCN[C@@]1([C@@H](C)NS(=O)(=O)c1ncccn1)CCN2: 1.6
- CC[C@]12CCCCN[C@@]1([C@H](C)NS(=O)(=O)c1ncccn1)CCN2: 1.8
- CC[C@]12CCCCN[C@]1([C@@H](C)NS(=O)(=O)c1ncccn1)CCN2: 1.9

C13H16F2O3 (±0.3 kcal/mol):

- COC(F)(F)[C@]1(O)C[C@H]1OCc1ccccc1C: 0.0
- COC(F)(F)[C@]1(O)C[C@@H]1OCc1ccccc1C: 0.3

C7H11NO4 (±0.2 kcal/mol):

- CC(=O)NCO/C=C\OC(C)=O: 0.0
- CC(=O)NCO/C=C/OC(C)=O: 0.7

C9H12BN3O6 (±0.3 kcal/mol):

- C=C[C@H]1[C@H](B(O)O)C[C@@]1(CO)C(=O)Oc1nnno1: 0.0
- C=C[C@H]1[C@@H](B(O)O)C[C@@]1(CO)C(=O)Oc1nnno1: 1.4
- C=C[C@H]1[C@@H](B(O)O)C[C@]1(CO)C(=O)Oc1nnno1: 2.4
- C=C[C@H]1[C@H](B(O)O)C[C@]1(CO)C(=O)Oc1nnno1: 2.7

C11H12FN3O3S (±0.8 kcal/mol):

- O=S(=O)(Nc1cc(F)cc(CCO)n1)c1ccc[nH]1: 0.0
- CS(=O)(=O)[C@H](c1ccccc1NO)n1cnc(F)c1: 41.6

C4H5NO4 (±0.19 kcal/mol):

- CC(=O)O/N=C/C(=O)O: 0.0
- CC(=O)O/N=C\C(=O)O: 3.4